# Calculated enthalpies of isomers (gas phase, 298.15 K, machine-learned potential, ±0.016 eV)

## C10H16ClFN5OP

isomer: relative enthalpy (eV)
CP(C)n1nnnc1C[C@@]1(/C=N\O)C[C@@H](Cl)C[C@@H]1F: 0.041
CP(C)n1nnnc1C[C@@]1(/C=N/O)C[C@@H](Cl)C[C@H]1F: 0.000
CP(C)n1nnnc1C[C@@]1(/C=N/O)C[C@@H](Cl)C[C@@H]1F: 0.009
CP(C)n1nnnc1C[C@@]1(/C=N/O)C[C@H](Cl)C[C@@H]1F: 0.080

## C7H8F2O

CC(=O)C[C@@H]1C=C1C(F)F: 1.870
CC(=O)C1=C[C@@H](C(F)F)C1: 0.603
O=C[C@@H]1CCC=C1C(F)F: 0.000
O=C/C(=C/C(F)F)C1CC1: 0.989
O[C@H]1C=C[C@H](C(F)F)C=C1: 0.185